## Calculated conformers (isolated molecules, atoms numbered as in the SMILES, hydrogens last, ±0.1 kcal/mol)

### COC/C=C/NC(C)=O

conformer  shape                                                                    energy above the lowest (kcal/mol)
1          C1-O2-C3-C4 -71°; O2-C3-C4-C5 117°; C4-C5-N6-C7 179°; C5-N6-C7-C8 -178°  0.00
2          C1-O2-C3-C4 178°; O2-C3-C4-C5 120°; C4-C5-N6-C7 -177°; C5-N6-C7-C8 178°  0.35
3          C1-O2-C3-C4 180°; O2-C3-C4-C5 1°; C4-C5-N6-C7 -179°; C5-N6-C7-C8 178°    1.18
4          C1-O2-C3-C4 -180°; O2-C3-C4-C5 0°; C4-C5-N6-C7 -180°; C5-N6-C7-C8 0°     1.51
5          C1-O2-C3-C4 -180°; O2-C3-C4-C5 0°; C4-C5-N6-C7 1°; C5-N6-C7-C8 178°      1.84

### COC/C=C\NC(C)=O

conformer  shape                                                                                                     energy above the lowest (kcal/mol)
1          C1-O2-C3-C4 69°; O2-C3-C4-C5 35°; C4-C5-N6-C7 178°; C5-N6-C7-C8 180°; hydrogen bond N6-H···O2 2.06 Å      0.00
2          C1-O2-C3-C4 70°; O2-C3-C4-C5 34°; C4-C5-N6-C7 179°; C5-N6-C7-C8 178°; hydrogen bond N6-H···O2 2.06 Å      0.01
3          C1-O2-C3-C4 -180°; O2-C3-C4-C5 -1°; C4-C5-N6-C7 -180°; C5-N6-C7-C8 -179°; hydrogen bond N6-H···O2 1.99 Å  0.30
4          C1-O2-C3-C4 -180°; O2-C3-C4-C5 0°; C4-C5-N6-C7 180°; C5-N6-C7-C8 0°; hydrogen bond N6-H···O2 2.00 Å       2.47

### C=C(/C=C/C1CCC1)c1ccc(Cl)cc1

conformer  shape                                                    energy above the lowest (kcal/mol)
1          C1-C2-C3-C4 -169°; C3-C4-C5-C6 131°; C1-C2-C9-C10 -126°  0.00
2          C1-C2-C3-C4 -169°; C3-C4-C5-C6 -8°; C1-C2-C9-C10 -126°   0.53
3          C1-C2-C3-C4 38°; C3-C4-C5-C6 125°; C1-C2-C9-C10 -148°    1.41
4          C1-C2-C3-C4 180°; C3-C4-C5-C6 53°; C1-C2-C9-C10 91°      2.64

### C=C(/C=C\C1CCC1)c1ccc(Cl)cc1

conformer  shape                                                    energy above the lowest (kcal/mol)
1          C1-C2-C3-C4 152°; C3-C4-C5-C6 -135°; C1-C2-C9-C10 132°   0.00
2          C1-C2-C3-C4 46°; C3-C4-C5-C6 144°; C1-C2-C9-C10 33°      0.07
3          C1-C2-C3-C4 47°; C3-C4-C5-C6 142°; C1-C2-C9-C10 32°      0.08
4          C1-C2-C3-C4 -150°; C3-C4-C5-C6 153°; C1-C2-C9-C10 -133°  2.09